# Electron affinities of radicals, computed (gas phase, 298.15 K, from a machine-learned potential, ±0.02 eV)

{"radical": "C#CCNC(=O)[CH]N", "anion": "C#CCNC(=O)[CH-]N", "electron_affinity_ev": 1.114}
{"radical": "C#CC[N]C(=O)CN", "anion": "C#CC[N-]C(=O)CN", "electron_affinity_ev": 3.094}
{"radical": "[C]#CCNC(=O)CN", "anion": "[C-]#CCNC(=O)CN", "electron_affinity_ev": 3.351}